Conformers (computed, gas phase, atoms numbered as in the SMILES, hydrogens last, ±0.1 kcal/mol)

C#C[C@@H]1C[C@H](C)CC[C@H]1O:

conformer: shape, ΔE (kcal/mol)
- 1: C8-C9-O10-H24 176°; C2 on C3 equatorial; C6 on C5 equatorial; O10 on C9 equatorial, 0.00
- 2: C8-C9-O10-H24 -62°; C2 on C3 equatorial; C6 on C5 equatorial; O10 on C9 equatorial, 2.74
- 3: C8-C9-O10-H24 -56°; C2 on C3 axial; C6 on C5 axial; O10 on C9 axial, 4.92
- 4: C8-C9-O10-H24 49°; C2 on C3 axial; C6 on C5 axial; O10 on C9 axial, 5.54
- 5: C8-C9-O10-H24 179°, 6.77

C#C[C@@H]1C[C@@H](/C=C/[C@@]2(O)OC[C@@H](F)[C@@H]2N(C)C)[C@@H](OC)C1:

- 1: C4-C5-C6-C7 -5°; C6-C7-C8-O9 0°; C7-C8-O9-H29 -112°; C12-C14-N15-C16 56°; C5-C18-O19-C20 -167°; hydrogen bond O9-H···N15 2.06 Å, 0.00
- 2: C4-C5-C6-C7 -119°; C6-C7-C8-O9 26°; C7-C8-O9-H29 49°; C12-C14-N15-C16 86°; C5-C18-O19-C20 -69°, 2.85
- 3: C4-C5-C6-C7 -7°; C6-C7-C8-O9 -157°; C7-C8-O9-H29 -117°; C12-C14-N15-C16 179°; C5-C18-O19-C20 -175°; hydrogen bond O9-H···N15 2.07 Å, 2.91
- 4: C4-C5-C6-C7 -117°; C6-C7-C8-O9 133°; C7-C8-O9-H29 -141°; C12-C14-N15-C16 85°; C5-C18-O19-C20 -67°; hydrogen bond O9-H···N15 1.94 Å, 3.21
- 5: C4-C5-C6-C7 -119°; C6-C7-C8-O9 24°; C7-C8-O9-H29 49°; C12-C14-N15-C16 -41°; C5-C18-O19-C20 -76°, 3.21

C#C[C@@H]1C[C@@H](/C=C/[C@@]2(O)OC[C@@H](F)[C@H]2N(C)C)[C@H](OC)C1:

- 1: C4-C5-C6-C7 -5°; C6-C7-C8-O9 5°; C7-C8-O9-H29 61°; C12-C14-N15-C16 -169°; C5-C18-O19-C20 170°, 0.00
- 2: C4-C5-C6-C7 -151°; C6-C7-C8-O9 -138°; C7-C8-O9-H29 54°; C12-C14-N15-C16 -168°; C5-C18-O19-C20 156°, 2.04
- 3: C4-C5-C6-C7 -120°; C6-C7-C8-O9 14°; C7-C8-O9-H29 63°; C12-C14-N15-C16 47°; C5-C18-O19-C20 72°, 2.24
- 4: C4-C5-C6-C7 129°; C6-C7-C8-O9 -120°; C7-C8-O9-H29 56°; C12-C14-N15-C16 50°; C5-C18-O19-C20 171°, 2.33
- 5: C4-C5-C6-C7 -13°; C6-C7-C8-O9 14°; C7-C8-O9-H29 60°; C12-C14-N15-C16 47°; C5-C18-O19-C20 173°, 2.35

C#C[C@@H]1C[C@@H](/C=C\[C@@]2(O)OC[C@@H](F)[C@@H]2N(C)C)[C@@H](OC)C1:

- 1: C4-C5-C6-C7 -114°; C6-C7-C8-O9 -50°; C7-C8-O9-H29 -114°; C12-C14-N15-C16 180°; C5-C18-O19-C20 -79°; hydrogen bond O9-H···N15 2.04 Å, 0.00
- 2: C4-C5-C6-C7 -125°; C6-C7-C8-O9 44°; C7-C8-O9-H29 47°; C12-C14-N15-C16 -42°; C5-C18-O19-C20 -102°, 0.09
- 3: C4-C5-C6-C7 -136°; C6-C7-C8-O9 -165°; C7-C8-O9-H29 58°; C12-C14-N15-C16 -173°; C5-C18-O19-C20 -100°, 1.57
- 4: C4-C5-C6-C7 -120°; C6-C7-C8-O9 -171°; C7-C8-O9-H29 58°; C12-C14-N15-C16 -58°; C5-C18-O19-C20 -168°, 1.70
- 5: C4-C5-C6-C7 -133°; C6-C7-C8-O9 55°; C7-C8-O9-H29 -144°; C12-C14-N15-C16 88°; C5-C18-O19-C20 -175°; hydrogen bond O9-H···N15 1.95 Å, 2.52

C#C[C@@H]1C[C@@H](/C=C\[C@]2(O)OC[C@@H](F)[C@H]2N(C)C)[C@H](OC)C1:

- 1: C4-C5-C6-C7 -111°; C6-C7-C8-O9 169°; C7-C8-O9-H29 141°; C12-C14-N15-C16 -56°; C5-C18-O19-C20 90°, 0.00
- 2: C4-C5-C6-C7 -152°; C6-C7-C8-O9 -4°; C7-C8-O9-H29 -53°; C12-C14-N15-C16 174°; C5-C18-O19-C20 165°; hydrogen bond O9-H···O19 1.83 Å, 1.11
- 3: C4-C5-C6-C7 -119°; C6-C7-C8-O9 2°; C7-C8-O9-H29 122°; C12-C14-N15-C16 -179°; C5-C18-O19-C20 66°; hydrogen bond O9-H···N15 2.14 Å, 1.74
- 4: C4-C5-C6-C7 -170°; C6-C7-C8-O9 1°; C7-C8-O9-H29 126°; C12-C14-N15-C16 -177°; C5-C18-O19-C20 164°; hydrogen bond O9-H···N15 2.14 Å, 2.18
- 5: C4-C5-C6-C7 -117°; C6-C7-C8-O9 13°; C7-C8-O9-H29 120°; C12-C14-N15-C16 -55°; C5-C18-O19-C20 -47°; hydrogen bond O9-H···N15 2.12 Å, 3.02

C#C[C@@H]1C[C@@H](/C=C/c2ccccc2)C[C@H]2C[C@@H](C(C)C)OC[C@@H]21:

- 1: C4-C5-C6-C7 -116°; C6-C7-C8-C9 -6°; C16-C17-C18-C19 -173°; C2 on C3 axial; C6 on C5 equatorial; C16 on C15 equatorial; C22 on C23 equatorial; C14 on C15 equatorial; C18 on C17 equatorial; C3 on C23 equatorial, 0.00
- 2: C4-C5-C6-C7 -119°; C6-C7-C8-C9 4°; C16-C17-C18-C19 -66°; C2 on C3 axial; C6 on C5 equatorial; C16 on C15 equatorial; C22 on C23 equatorial; C14 on C15 equatorial; C18 on C17 equatorial; C3 on C23 equatorial, 0.14
- 3: C4-C5-C6-C7 -117°; C6-C7-C8-C9 15°; C16-C17-C18-C19 -66°; C2 on C3 axial; C6 on C5 equatorial; C16 on C15 equatorial; C22 on C23 equatorial; C14 on C15 equatorial; C18 on C17 equatorial; C3 on C23 equatorial, 0.15
- 4: C4-C5-C6-C7 -1°; C6-C7-C8-C9 159°; C16-C17-C18-C19 180°; C2 on C3 axial; C6 on C5 equatorial; C16 on C15 equatorial; C22 on C23 equatorial; C14 on C15 equatorial; C18 on C17 equatorial; C3 on C23 equatorial, 0.37
- 5: C4-C5-C6-C7 122°; C6-C7-C8-C9 163°; C16-C17-C18-C19 59°; C2 on C3 axial; C6 on C5 equatorial; C16 on C15 equatorial; C22 on C23 equatorial; C14 on C15 equatorial; C18 on C17 equatorial; C3 on C23 equatorial, 0.55